Conformers, calculated (gas phase, atoms numbered as in the SMILES, hydrogens last, from a machine-learned potential, ±0.1 kcal/mol):

O=P(O)(O)O[P@@](=O)(O)OCCCl:

{"conformer": "1", "shape": "O1-P2-O3-H13 -77°; O1-P2-O4-H14 -169°; O1-P2-O5-P6 15°; P2-O5-P6-O7 -168°; O5-P6-O8-H15 36°; hydrogen bond O8-H···O1 1.78 Å", "energy_above_the_lowest_kcal_per_mol": 0.00}
{"conformer": "2", "shape": "O1-P2-O3-H13 -14°; O1-P2-O4-H14 75°; O1-P2-O5-P6 -56°; P2-O5-P6-O7 -55°; O5-P6-O8-H15 -47°; hydrogen bond O4-H···O7 1.97 Å; hydrogen bond O8-H···O1 2.01 Å", "energy_above_the_lowest_kcal_per_mol": 0.00}
{"conformer": "3", "shape": "O1-P2-O3-H13 -80°; O1-P2-O4-H14 9°; O1-P2-O5-P6 75°; P2-O5-P6-O7 28°; O5-P6-O8-H15 -160°; hydrogen bond O3-H···O7 1.86 Å", "energy_above_the_lowest_kcal_per_mol": 1.58}
{"conformer": "4", "shape": "O1-P2-O3-H13 -75°; O1-P2-O4-H14 -169°; O1-P2-O5-P6 66°; P2-O5-P6-O7 37°; O5-P6-O8-H15 168°; hydrogen bond O3-H···O7 1.90 Å", "energy_above_the_lowest_kcal_per_mol": 2.27}

O=P(O)(O)O[P@@](=O)(O)OCCc1ccccc1:

{"conformer": "1", "shape": "O1-P2-O3-H18 -166°; O1-P2-O4-H19 72°; O1-P2-O5-P6 -56°; P2-O5-P6-O7 -51°; O5-P6-O8-H20 -51°; hydrogen bond O4-H···O7 2.02 Å; hydrogen bond O8-H···O1 2.15 Å", "energy_above_the_lowest_kcal_per_mol": 0.00}
{"conformer": "2", "shape": "O1-P2-O3-H18 -11°; O1-P2-O4-H19 76°; O1-P2-O5-P6 -57°; P2-O5-P6-O7 -53°; O5-P6-O8-H20 -49°; hydrogen bond O4-H···O7 1.95 Å; hydrogen bond O8-H···O1 2.01 Å", "energy_above_the_lowest_kcal_per_mol": 2.26}
{"conformer": "3", "shape": "O1-P2-O3-H18 75°; O1-P2-O4-H19 164°; O1-P2-O5-P6 -56°; P2-O5-P6-O7 -54°; O5-P6-O8-H20 -48°; hydrogen bond O3-H···O7 1.94 Å; hydrogen bond O8-H···O1 1.97 Å", "energy_above_the_lowest_kcal_per_mol": 2.47}
{"conformer": "4", "shape": "O1-P2-O3-H18 8°; O1-P2-O4-H19 -84°; O1-P2-O5-P6 81°; P2-O5-P6-O7 24°; O5-P6-O8-H20 -104°; hydrogen bond O4-H···O7 1.80 Å", "energy_above_the_lowest_kcal_per_mol": 2.83}
{"conformer": "5", "shape": "O1-P2-O3-H18 75°; O1-P2-O4-H19 161°; O1-P2-O5-P6 -57°; P2-O5-P6-O7 -54°; O5-P6-O8-H20 -48°; hydrogen bond O3-H···O7 1.95 Å; hydrogen bond O8-H···O1 1.99 Å", "energy_above_the_lowest_kcal_per_mol": 2.88}

O=P(O)(O)O[P@@](=O)(O)OC[SiH3]:

{"conformer": "1", "shape": "O1-P2-O3-H12 -13°; O1-P2-O4-H13 76°; O1-P2-O5-P6 -56°; P2-O5-P6-O7 -54°; O5-P6-O8-H14 -47°; hydrogen bond O4-H···O7 1.95 Å; hydrogen bond O8-H···O1 2.03 Å", "energy_above_the_lowest_kcal_per_mol": 0.00}
{"conformer": "2", "shape": "O1-P2-O3-H12 75°; O1-P2-O4-H13 162°; O1-P2-O5-P6 -56°; P2-O5-P6-O7 -55°; O5-P6-O8-H14 -47°; hydrogen bond O3-H···O7 1.96 Å; hydrogen bond O8-H···O1 1.98 Å", "energy_above_the_lowest_kcal_per_mol": 0.82}
{"conformer": "3", "shape": "O1-P2-O3-H12 74°; O1-P2-O4-H13 164°; O1-P2-O5-P6 -55°; P2-O5-P6-O7 -55°; O5-P6-O8-H14 -45°; hydrogen bond O3-H···O7 1.96 Å; hydrogen bond O8-H···O1 1.98 Å", "energy_above_the_lowest_kcal_per_mol": 1.19}
{"conformer": "4", "shape": "O1-P2-O3-H12 -20°; O1-P2-O4-H13 -163°; O1-P2-O5-P6 -180°; P2-O5-P6-O7 -36°; O5-P6-O8-H14 -65°; hydrogen bond O4-H···O7 1.83 Å", "energy_above_the_lowest_kcal_per_mol": 2.79}
{"conformer": "5", "shape": "O1-P2-O3-H12 147°; O1-P2-O4-H13 -1°; O1-P2-O5-P6 -151°; P2-O5-P6-O7 10°; O5-P6-O8-H14 -103°; hydrogen bond O3-H···O7 1.73 Å", "energy_above_the_lowest_kcal_per_mol": 3.34}

O=P(O)(O)O[P@@](=O)(O)OCc1ccc(Cl)cc1:

{"conformer": "1", "shape": "O1-P2-O3-H18 -15°; O1-P2-O4-H19 76°; O1-P2-O5-P6 -57°; P2-O5-P6-O7 -55°; O5-P6-O8-H20 -45°; hydrogen bond O4-H···O7 1.95 Å; hydrogen bond O8-H···O1 2.00 Å", "energy_above_the_lowest_kcal_per_mol": 0.00}
{"conformer": "2", "shape": "O1-P2-O3-H18 -14°; O1-P2-O4-H19 76°; O1-P2-O5-P6 -56°; P2-O5-P6-O7 -55°; O5-P6-O8-H20 -45°; hydrogen bond O4-H···O7 1.98 Å; hydrogen bond O8-H···O1 1.99 Å", "energy_above_the_lowest_kcal_per_mol": 0.70}
{"conformer": "3", "shape": "O1-P2-O3-H18 -11°; O1-P2-O4-H19 76°; O1-P2-O5-P6 -57°; P2-O5-P6-O7 -53°; O5-P6-O8-H20 -49°; hydrogen bond O4-H···O7 1.97 Å; hydrogen bond O8-H···O1 2.00 Å", "energy_above_the_lowest_kcal_per_mol": 1.74}
{"conformer": "4", "shape": "O1-P2-O3-H18 27°; O1-P2-O4-H19 44°; O1-P2-O5-P6 29°; P2-O5-P6-O7 -171°; O5-P6-O8-H20 36°; hydrogen bond O8-H···O1 1.84 Å", "energy_above_the_lowest_kcal_per_mol": 4.11}